Enthalpies of isomers, calculated (isolated molecules, 298.15 K)

C15H17FO (±1.1 kJ/mol):

| isomer | enthalpy above the lowest of these (kJ/mol) |
| --- | --- |
| C=C[C@@H](C[C@H](C=C)[C@@H]1CO1)c1ccc(F)cc1 | 4.2 |
| C=C[C@H](C[C@H](C=C)[C@@H]1CO1)c1ccc(F)cc1 | 2.2 |
| C=C[C@@H](C[C@H](C=C)[C@H]1CO1)c1ccc(F)cc1 | 1.0 |
| C=C[C@H](C[C@H](C=C)[C@H]1CO1)c1ccc(F)cc1 | 0.0 |

C19H23N3O2 (±4 kJ/mol):

| isomer | enthalpy above the lowest of these (kJ/mol) |
| --- | --- |
| CC(=O)[C@@H]1CC[C@@H]2CN[C@H](/C=N/O)C[C@H](C#Cc3cccnc3)[C@H]21 | 278.5 |
| C[C@@H]1C[C@@H](CCCc2ccnc([N+](=O)[O-])c2)CCc2cnccc21 | 193.4 |
| CC(=O)Nc1cccc(C#CC[C@@]2(C)OCCCN[C@@]2(C)C#N)c1 | 124.1 |
| CC(C)(C)[C@@H]1CC[C@@H]([C@@H](O)c2ccc3c[nH]nc3c2)c2nocc21 | 94.6 |
| CNC(=O)c1cc(C)cc(CO[C@@]2(C)CCc3ccnnc3C2)c1 | 0.0 |